# Bonds broken and formed (computed, isolated molecules, 298.15 K, bond dissociation enthalpies in kJ/mol, ±2 kJ/mol)

O=C(O)n1nnnc1Cl + [H][H] → O=Cn1nnnc1Cl + O
Broken: C-O in O=C(O)n1nnnc1Cl 467.6, H-H in [H][H] 435.4
Formed: C-H in O=Cn1nnnc1Cl 411.4, O-H in O 496.4
ΔH = 903.0 - 907.8 = -4.8 kJ/mol

C=Cc1ccnc(C=O)c1 + F → O=Cc1cc(F)ccn1 + C=C
Broken: C-C in C=Cc1ccnc(C=O)c1 485.1, F-H in F 570.3
Formed: C-F in O=Cc1cc(F)ccn1 527.2, C-H in C=C 462.1
ΔH = 1055.4 - 989.3 = 66.1 kJ/mol

NCOC(=O)c1cccc(CO)c1 + ClCl → OCCl + NCOC(=O)c1cccc(Cl)c1
Broken: C-C in NCOC(=O)c1cccc(CO)c1 410.4, Cl-Cl in ClCl 242.0
Formed: C-Cl in OCCl 348.1, C-Cl in NCOC(=O)c1cccc(Cl)c1 404.5
ΔH = 652.4 - 752.6 = -100.2 kJ/mol